**Geometry, computed (gas phase, Å, at the energy minimum)**

19
C9H5F3N2
N -2.06 -1.09 -0.64
C 1.39 0.27 -0.38
H -0.29 1.55 2.89
F 0.12 -0.40 -3.05
C -0.56 0.42 1.09
H 1.86 -0.08 -1.28
C -0.30 -1.39 -2.25
H 2.08 2.10 2.39
C 0.19 1.20 1.99
N -1.86 0.14 1.39
C 2.10 1.03 0.52
H 3.13 1.28 0.31
H -3.55 -0.82 0.76
C -0.81 -0.82 -0.94
C -2.52 -0.58 0.53
C 0.04 -0.05 -0.10
F -1.21 -2.08 -2.90
C 1.50 1.50 1.71
F 0.75 -2.19 -2.04

Structure: FC(F)(F)c1ncnc2ccccc12

17
C7H3F3N4
H -0.46 0.83 -3.27
C -0.14 0.24 0.04
N -0.81 1.32 0.52
C 0.02 0.00 -1.33
F 0.90 0.54 2.82
F -0.95 -0.58 2.79
F 0.93 -1.59 3.04
N -1.19 2.01 -1.75
C 0.33 -0.59 2.42
H 1.69 -2.77 -1.27
C -0.55 0.96 -2.20
C 1.16 -1.90 -0.91
C 0.44 -0.74 0.91
H -1.82 3.00 -0.04
N 1.07 -1.78 0.44
N 0.68 -1.08 -1.81
C -1.29 2.13 -0.39

Structure: FC(F)(F)c1ncnc2cncnc12

10
C3HF3N2S
C 0.87 -0.48 -1.25
F 0.02 -0.72 -2.24
N 0.54 1.28 0.43
H -2.17 -0.13 2.09
C 0.16 0.13 -0.07
F 1.43 -1.64 -0.90
N -0.89 -0.54 0.47
C -1.34 0.17 1.48
F 1.83 0.32 -1.71
S -0.45 1.60 1.70

Structure: FC(F)(F)c1ncsn1

21
C6H3F3N8S
N -0.19 0.02 -0.60
F 3.29 -3.20 3.20
F 2.29 -3.87 1.41
N 0.83 0.11 2.67
C -1.87 2.74 -2.42
C -1.28 2.13 -1.33
N -0.06 0.58 0.51
H -2.91 4.39 -3.58
C 2.12 -3.26 2.59
H 0.92 -2.02 0.32
C 0.57 -0.25 1.43
N -2.00 2.11 -3.60
S -2.49 4.36 -2.31
C -0.84 0.84 -1.57
N 1.45 -0.95 3.26
N -1.54 0.88 -3.74
N 0.99 -1.52 1.19
N -0.96 0.23 -2.75
F 1.31 -4.02 3.33
H -1.17 2.60 -0.37
C 1.54 -1.90 2.36

Structure: FC(F)(F)c1nnc(/N=N/c2cc(S)nnn2)[nH]1